# Computed isomers (isolated molecules, 298.15 K)

## C14H22N2O5S (±0.3 kcal/mol)

{"isomer": "COC(=O)[C@]1(C(=O)[C@H]2C[C@H](C)CC[C@@H]([N+](=O)[O-])N2)CCSC1", "delta_h_relative_to_the_lowest_isomer_listed_kcal_per_mol": 0.5}
{"isomer": "COC(=O)[C@]1(C(=O)[C@@H]2C[C@H](C)CC[C@H]([N+](=O)[O-])N2)CCSC1", "delta_h_relative_to_the_lowest_isomer_listed_kcal_per_mol": 0.8}
{"isomer": "COC(=O)[C@]1(C(=O)[C@H]2C[C@@H](C)CC[C@@H]([N+](=O)[O-])N2)CCSC1", "delta_h_relative_to_the_lowest_isomer_listed_kcal_per_mol": 0.6}
{"isomer": "COC(=O)[C@]1(C(=O)[C@H]2C[C@H](C)CC[C@H]([N+](=O)[O-])N2)CCSC1", "delta_h_relative_to_the_lowest_isomer_listed_kcal_per_mol": 0.0}

## C13H16 (±0.6 kcal/mol)

{"isomer": "C=Cc1cccc(/C=C/CCC)c1", "delta_h_relative_to_the_lowest_isomer_listed_kcal_per_mol": 0.0}
{"isomer": "c1cc(C2CCC2)cc(C2CC2)c1", "delta_h_relative_to_the_lowest_isomer_listed_kcal_per_mol": 15.4}
{"isomer": "C=Cc1cccc(CCC2CC2)c1", "delta_h_relative_to_the_lowest_isomer_listed_kcal_per_mol": 9.7}
{"isomer": "C=C(C)[C@H]1C[C@@H]1Cc1ccccc1", "delta_h_relative_to_the_lowest_isomer_listed_kcal_per_mol": 8.0}
{"isomer": "CCCC#CCCc1ccccc1", "delta_h_relative_to_the_lowest_isomer_listed_kcal_per_mol": 13.5}

## C10H13NS (±0.2 kcal/mol)

{"isomer": "S[C@H]1CC[C@H](c2ccncc2)C1", "delta_h_relative_to_the_lowest_isomer_listed_kcal_per_mol": 0.3}
{"isomer": "S[C@H]1CC[C@@H](c2ccncc2)C1", "delta_h_relative_to_the_lowest_isomer_listed_kcal_per_mol": 0.0}

## C12H26N3O3P (±0.3 kcal/mol)

{"isomer": "CO[C@]1(COCN)OC[C@H]2CN[C@@]2(P(C)C)[C@H]1CN", "delta_h_relative_to_the_lowest_isomer_listed_kcal_per_mol": 0.0}
{"isomer": "CO[C@]1(COCN)OC[C@H]2CN[C@]2(P(C)C)[C@H]1CN", "delta_h_relative_to_the_lowest_isomer_listed_kcal_per_mol": 20.6}
{"isomer": "CO[C@]1(COCN)OC[C@@H]2CN[C@]2(P(C)C)[C@@H]1CN", "delta_h_relative_to_the_lowest_isomer_listed_kcal_per_mol": 0.2}
{"isomer": "CO[C@]1(COCN)OC[C@@H]2CN[C@@]2(P(C)C)[C@H]1CN", "delta_h_relative_to_the_lowest_isomer_listed_kcal_per_mol": 19.0}

## C4H8O2S2 (±0.4 kcal/mol)

{"isomer": "C[S@](=O)/C=C/OCS", "delta_h_relative_to_the_lowest_isomer_listed_kcal_per_mol": 60.4}
{"isomer": "COCC(=O)SCS", "delta_h_relative_to_the_lowest_isomer_listed_kcal_per_mol": 31.2}
{"isomer": "C=CS(=O)(=O)CCS", "delta_h_relative_to_the_lowest_isomer_listed_kcal_per_mol": 42.4}
{"isomer": "CSCC(=O)OCS", "delta_h_relative_to_the_lowest_isomer_listed_kcal_per_mol": 15.9}
{"isomer": "O=C(O)CCSCS", "delta_h_relative_to_the_lowest_isomer_listed_kcal_per_mol": 6.2}
{"isomer": "O=C(CS)SCCO", "delta_h_relative_to_the_lowest_isomer_listed_kcal_per_mol": 19.3}
{"isomer": "CSSCCC(=O)O", "delta_h_relative_to_the_lowest_isomer_listed_kcal_per_mol": 0.0}
{"isomer": "CCC(=S)S(C)(=O)=O", "delta_h_relative_to_the_lowest_isomer_listed_kcal_per_mol": 38.6}

## C13H16O2 (±0.2 kcal/mol)

{"isomer": "C#CCC[C@H](O)[C@H](O)c1ccc(C)cc1", "delta_h_relative_to_the_lowest_isomer_listed_kcal_per_mol": 0.4}
{"isomer": "C#CCC[C@H](O)[C@@H](O)c1ccc(C)cc1", "delta_h_relative_to_the_lowest_isomer_listed_kcal_per_mol": 0.0}